# Calculated conformers (gas phase, atoms numbered as in the SMILES, hydrogens last, machine-learned potential, ±0.1 kcal/mol)

## CN/C(=N/c1cccc(C(N)=O)c1)c1cncs1

conformer,shape,relative energy (kcal/mol)
1,C1-N2-C3-N4 5°; C3-N4-C5-C6 125°; C8-C9-C10-N11 -19°; C9-C10-N11-H26 -22°; N2-C3-C14-C15 142°,0.00
2,C1-N2-C3-N4 -5°; C3-N4-C5-C6 -124°; C8-C9-C10-N11 -19°; C9-C10-N11-H26 -172°; N2-C3-C14-C15 -141°,0.04
3,C1-N2-C3-N4 -6°; C3-N4-C5-C6 65°; C8-C9-C10-N11 21°; C9-C10-N11-H26 21°; N2-C3-C14-C15 -143°,0.24
4,C1-N2-C3-N4 -5°; C3-N4-C5-C6 62°; C8-C9-C10-N11 160°; C9-C10-N11-H26 -22°; N2-C3-C14-C15 -144°,0.30
5,C1-N2-C3-N4 -6°; C3-N4-C5-C6 -120°; C8-C9-C10-N11 -160°; C9-C10-N11-H26 171°; N2-C3-C14-C15 -144°,0.33

## C=Cc1ccccc1CS[C@H]1C[C@H]([Si](C)(C)C)C[C@H](NO)CCN1

conformer,shape,relative energy (kcal/mol)
1,C1-C2-C3-C4 -24°; C7-C8-C9-S10 101°; C8-C9-S10-C11 157°; C9-S10-C11-C12 66°; C12-C13-Si14-C15 36°,0.00
2,C1-C2-C3-C4 -143°; C7-C8-C9-S10 -30°; C8-C9-S10-C11 -82°; C9-S10-C11-C12 74°; C12-C13-Si14-C15 -84°,0.00
3,C1-C2-C3-C4 -34°; C7-C8-C9-S10 -96°; C8-C9-S10-C11 -172°; C9-S10-C11-C12 77°; C12-C13-Si14-C15 155°,0.02
4,C1-C2-C3-C4 26°; C7-C8-C9-S10 -109°; C8-C9-S10-C11 60°; C9-S10-C11-C12 77°; C12-C13-Si14-C15 -61°,0.48
5,C1-C2-C3-C4 32°; C7-C8-C9-S10 102°; C8-C9-S10-C11 -59°; C9-S10-C11-C12 172°; C12-C13-Si14-C15 61°,0.65

## C=Cc1ccccc1CS[C@H]1C[C@@H]([Si](C)(C)C)C[C@@H](NO)CCN1

conformer,shape,relative energy (kcal/mol)
1,C1-C2-C3-C4 -26°; C7-C8-C9-S10 115°; C8-C9-S10-C11 -57°; C9-S10-C11-C12 -55°; C12-C13-Si14-C15 -52°,0.00
2,C1-C2-C3-C4 -33°; C7-C8-C9-S10 73°; C8-C9-S10-C11 74°; C9-S10-C11-C12 84°; C12-C13-Si14-C15 -179°,1.03
3,C1-C2-C3-C4 -115°; C7-C8-C9-S10 -112°; C8-C9-S10-C11 59°; C9-S10-C11-C12 -76°; C12-C13-Si14-C15 -173°,2.13
4,C1-C2-C3-C4 -29°; C7-C8-C9-S10 -96°; C8-C9-S10-C11 -167°; C9-S10-C11-C12 -59°; C12-C13-Si14-C15 63°,2.71
5,C1-C2-C3-C4 33°; C7-C8-C9-S10 98°; C8-C9-S10-C11 168°; C9-S10-C11-C12 65°; C12-C13-Si14-C15 68°,2.75

## C[Si](C)(C)CC(=O)OC(=O)CC1CCC1

conformer,shape,relative energy (kcal/mol)
1,C1-Si2-C5-C6 -69°; Si2-C5-C6-O7 -98°; C5-C6-O8-C9 59°; C6-O8-C9-O10 8°; O8-C9-C11-C12 172°,0.00
2,C1-Si2-C5-C6 -59°; Si2-C5-C6-O7 -88°; C5-C6-O8-C9 -164°; C6-O8-C9-O10 -147°; O8-C9-C11-C12 148°,0.16
3,C1-Si2-C5-C6 -67°; Si2-C5-C6-O7 -91°; C5-C6-O8-C9 -165°; C6-O8-C9-O10 -141°; O8-C9-C11-C12 163°,0.66
4,C1-Si2-C5-C6 72°; Si2-C5-C6-O7 -76°; C5-C6-O8-C9 163°; C6-O8-C9-O10 -37°; O8-C9-C11-C12 -61°,0.66
5,C1-Si2-C5-C6 -179°; Si2-C5-C6-O7 -88°; C5-C6-O8-C9 177°; C6-O8-C9-O10 139°; O8-C9-C11-C12 -156°,1.04